Electron affinities of radicals (calculated, isolated molecules, 298.15 K, from a machine-learned potential, ±1.5 kJ/mol)

radical: anion | electron affinity (kJ/mol)
[NH]C=S: [NH-]C=S | 276